## Interaction energies (computed, gas phase, molecules kept rigid in the shapes that they have in contact, zero with the same shapes far apart, machine-learned potential, ±0.1 kcal/mol)

### FC[C@@H](F)CS and C#N, F···C

distance (Å),interaction energy (kcal/mol)
2.51,-2.1
2.71,-3.7
2.91,-4.1
3.11,-3.9
3.31,-3.5
3.61,-2.8
3.91,-2.1
4.41,-1.4
4.91,-0.9
5.91,-0.5
6.91,-0.2
8.91,-0.1

### NC[C@@H]1CC1=O and c1ccsc1, H···S

distance (Å),interaction energy (kcal/mol)
2.26,-2.9
2.46,-4.5
2.66,-4.9
2.86,-4.7
3.06,-4.2
3.36,-3.4
3.66,-2.6
4.16,-1.6
4.66,-0.9
5.66,-0.3
6.66,-0.1
8.66,0.0

### O=C(O)N(O)[SiH3] and O=c1cc[nH]c(=O)[nH]1, H···O

distance (Å),interaction energy (kcal/mol)
1.24,-4.3
1.44,-18.5
1.64,-21.5
1.84,-20.0
2.04,-17.1
2.34,-12.7
2.64,-9.2
3.14,-5.4
3.64,-3.3
4.64,-1.5
5.64,-0.7
7.64,-0.3